Enthalpies of isomers, calculated (isolated molecules, 298.15 K):

C7H11NOS (±0.8 kJ/mol)

isomer,relative enthalpy (kJ/mol)
C=CCS/C=C/NC(C)=O,16
C=CCS/C=C\NC(C)=O,0

C16H21NO2 (±1.2 kJ/mol)

isomer,relative enthalpy (kJ/mol)
CC[C@H]1C[C@H]2CC[C@@H](C(=O)Oc3ccccn3)[C@H]2C1,0
CC[C@H]1C[C@H]2CC[C@H](C(=O)Oc3ccccn3)[C@H]2C1,1
CC[C@H]1C[C@H]2CC[C@@H](C(=O)Oc3ccccn3)[C@@H]2C1,36
CC[C@H]1C[C@@H]2CC[C@H](C(=O)Oc3ccccn3)[C@H]2C1,36

C7H10F3N (±0.9 kJ/mol)

isomer,relative enthalpy (kJ/mol)
C=C[C@H](CF)N/C=C/C(F)F,0
C=C[C@H](CF)N/C=C\C(F)F,9

C6H12O2S (±0.8 kJ/mol)

isomer,relative enthalpy (kJ/mol)
O[C@@H](C1CC1)[C@H](O)CS,1
O[C@H](CS)[C@H](O)C1CC1,0

C6H8N2O3 (±0.9 kJ/mol)

isomer,relative enthalpy (kJ/mol)
CC(=O)N[C@H]1NC(=O)[C@H]1C=O,0
CC(=O)N[C@H]1NC(=O)[C@@H]1C=O,10

C5H7NO3 (±1.7 kJ/mol)

isomer,relative enthalpy (kJ/mol)
C#CCOC(=O)[C@H](N)O,6
C#C[C@H](N)C(=O)OCO,0

C8H14O2S (±0.9 kJ/mol)

isomer,relative enthalpy (kJ/mol)
CC(C)(C)CC(=O)/C=C(/O)S,32
CC(C)(C)CC(=O)/C=C(\O)S,0

C16H21N5O3 (±1.4 kJ/mol)

isomer,relative enthalpy (kJ/mol)
C=C(C(=O)[C@H]1CC[C@H](C)C1)n1cc(N)nc1[C@H](OCC#N)C(N)=O,8
C=C(C(=O)[C@H]1CC[C@@H](C)C1)n1cc(N)nc1[C@H](OCC#N)C(N)=O,0
C=C(C(=O)[C@H]1CC[C@H](C)C1)n1cc(N)nc1[C@@H](OCC#N)C(N)=O,3
C=C(C(=O)[C@H]1CC[C@@H](C)C1)n1cc(N)nc1[C@@H](OCC#N)C(N)=O,5